Reaction enthalpies from bond strengths (computed, isolated molecules, 298.15 K, bond dissociation enthalpies in kcal/mol, ±0.6 kcal/mol)

C=CC(S)OC(=O)Cc1ccncc1 + OO → C=CC(O)S + O=C(Cc1ccncc1)OO; broken C-O in C=CC(S)OC(=O)Cc1ccncc1 72.4, O-O in OO 50.1; formed C-O in C=CC(O)S 78.5, O-O in O=C(Cc1ccncc1)OO 46.0; ΔH 122.5 - 124.5 = -2.0 kcal/mol

CC(C)(C)C1CCCC1CO + Cl → CC(C)(C)Cl + OCC1CCCC1; broken C-C in CC(C)(C)C1CCCC1CO 82.5, Cl-H in Cl 103.0; formed C-Cl in CC(C)(C)Cl 85.4, C-H in OCC1CCCC1 96.3; ΔH 185.5 - 181.7 = 3.8 kcal/mol

CC(=O)N1CCOC(C(=O)O)C1 + N → NC(=O)O + CC(=O)N1CCOCC1; broken C-C in CC(=O)N1CCOC(C(=O)O)C1 89.3, N-H in N 107.2; formed C-N in NC(=O)O 104.0, C-H in CC(=O)N1CCOCC1 97.5; ΔH 196.5 - 201.5 = -5.0 kcal/mol

OCC1CCNCC1 + N → NC1CCNCC1 + CO; broken C-C in OCC1CCNCC1 86.0, N-H in N 107.2; formed C-N in NC1CCNCC1 86.3, C-H in CO 96.0; ΔH 193.2 - 182.3 = 10.9 kcal/mol